Computed bonds broken and formed (isolated molecules, 298.15 K, bond dissociation enthalpies in kJ/mol, ±3 kJ/mol):

OCCc1cccc(Cc2cccs2)c1 + hydrogen chloride (Cl) -> OCCc1cccc(CCl)c1 + thiophene (c1ccsc1): ΔH 41.3 kJ/mol
  broken: C-C in OCCc1cccc(Cc2cccs2)c1 402.9, Cl-H in hydrogen chloride (Cl) 431.1
  formed: C-Cl in OCCc1cccc(CCl)c1 299.5, C-H in thiophene (c1ccsc1) 493.2